**Calculated proton affinities (gas phase, 298.15 K, from a machine-learned potential, ±2 kJ/mol)**

Cc1ccnc(C#N)c1:

{"ion_formed": "Cc1cc[nH+]c(C#N)c1", "atom": "N", "proton_affinity_kj_per_mol": 890.3}
{"ion_formed": "Cc1ccnc(C#[NH+])c1", "atom": "N", "proton_affinity_kj_per_mol": 808.2}

Cc1ccnc(CN)c1:

{"ion_formed": "Cc1cc[nH+]c(CN)c1", "atom": "N", "proton_affinity_kj_per_mol": 992.8}
{"ion_formed": "Cc1ccnc(C[NH3+])c1", "atom": "N", "proton_affinity_kj_per_mol": 962.5}

Cc1ccnc(CO)c1:

{"ion_formed": "Cc1cc[nH+]c(CO)c1", "atom": "N", "proton_affinity_kj_per_mol": 966.4}

Cc1ccnc(F)c1:

{"ion_formed": "Cc1cc[nH+]c(F)c1", "atom": "N", "proton_affinity_kj_per_mol": 902.9}

Cc1ccnc(N)c1:

{"ion_formed": "Cc1cc[nH+]c(N)c1", "atom": "N", "proton_affinity_kj_per_mol": 963.8}
{"ion_formed": "Cc1ccnc([NH3+])c1", "atom": "N", "proton_affinity_kj_per_mol": 881.2}